# Computed deprotonation enthalpies (isolated molecules, 298.15 K, from a machine-learned potential, ±1.8 kJ/mol)

## C=C(O)CS

ion formed	atom	deprotonation enthalpy (kJ/mol)
C=C(O)C[S-]	S	1422
C=C([O-])CS	O	1454

## C=C(O)CS(C)(=O)=O

ion formed	atom	deprotonation enthalpy (kJ/mol)
C=C([O-])CS(C)(=O)=O	O	1430
C=C(O)[CH-]S(C)(=O)=O	C	1462
C=C(O)CS([CH2-])(=O)=O	C	1493